**Reaction enthalpies from bond strengths, computed (gas phase, 298.15 K, bond dissociation enthalpies in kcal/mol, ±0.5 kcal/mol)**

Cc1csnn1 + hydrogen chloride, Cl -> chloromethane, CCl + c1csnn1; broken C-C in Cc1csnn1 109.2, Cl-H in hydrogen chloride, Cl 103.0; formed C-Cl in chloromethane, CCl 83.6, C-H in c1csnn1 116.9; ΔH 212.2 - 200.5 = 11.7 kcal/mol

Cc1n[nH]nc1C#N + ammonia, N -> methylamine, CN + N#Cc1cn[nH]n1; broken C-C in Cc1n[nH]nc1C#N 115.0, N-H in ammonia, N 107.2; formed C-N in methylamine, CN 84.2, C-H in N#Cc1cn[nH]n1 121.5; ΔH 222.2 - 205.7 = 16.5 kcal/mol